Bond dissociation enthalpy by substituent, computed (gas phase, 298.15 K, ±2 kJ/mol):

substituent,molecule,product,bond dissociation enthalpy (kJ/mol)
4-chlorophenyl,C#CCOC(=N)Cc1ccc(Cl)cc1,C#C[CH2] + N=C([O])Cc1ccc(Cl)cc1,269
H,C#CCOC(C)=N,C#C[CH2] + CC(=N)[O],275
methoxycarbonyl,C#CCOC(=N)CC(=O)OC,C#C[CH2] + COC(=O)CC(=N)[O],280
vinyl,C#CCOC(=N)CC=C,C#C[CH2] + C=CCC(=N)[O],281
cyanomethyl,C#CCOC(=N)CCC#N,C#C[CH2] + N#CCCC(=N)[O],282
2-furyl,C#CCOC(=N)Cc1ccco1,C#C[CH2] + N=C([O])Cc1ccco1,283
methylthio,C#CCOC(=N)CSC,C#C[CH2] + CSCC(=N)[O],288